Calculated conformers (isolated molecules, atoms numbered as in the SMILES, hydrogens last, ±0.1 kcal/mol)

CO[C@](O)(CC=O)C(C)=O

conformer,shape,ΔE (kcal/mol)
1,C1-O2-C3-O4 -52°; O2-C3-O4-H14 109°; O2-C3-C5-C6 -171°; C3-C5-C6-O7 25°; O2-C3-C8-C9 66°; hydrogen bond O4-H···O10 1.95 Å,0.00
2,C1-O2-C3-O4 -55°; O2-C3-O4-H14 117°; O2-C3-C5-C6 -42°; C3-C5-C6-O7 -114°; O2-C3-C8-C9 56°; hydrogen bond O4-H···O10 1.93 Å,0.72
3,C1-O2-C3-O4 -55°; O2-C3-O4-H14 116°; O2-C3-C5-C6 62°; C3-C5-C6-O7 -146°; O2-C3-C8-C9 58°; hydrogen bond O4-H···O10 1.95 Å,0.80
4,C1-O2-C3-O4 57°; O2-C3-O4-H14 95°; O2-C3-C5-C6 -171°; C3-C5-C6-O7 109°; O2-C3-C8-C9 67°; hydrogen bond O4-H···O10 1.98 Å,0.93
5,C1-O2-C3-O4 60°; O2-C3-O4-H14 97°; O2-C3-C5-C6 83°; C3-C5-C6-O7 -133°; O2-C3-C8-C9 63°; hydrogen bond O4-H···O10 1.98 Å,2.28

CO[C@](O)(CC=O)C(C)C

conformer,shape,ΔE (kcal/mol)
1,C1-O2-C3-O4 -57°; O2-C3-O4-H14 -66°; O2-C3-C5-C6 63°; C3-C5-C6-O7 30°; O2-C3-C8-C9 177°; hydrogen bond O4-H···O7 1.92 Å,0.00
2,C1-O2-C3-O4 62°; O2-C3-O4-H14 65°; O2-C3-C5-C6 -172°; C3-C5-C6-O7 123°; O2-C3-C8-C9 64°,1.97
3,C1-O2-C3-O4 -16°; O2-C3-O4-H14 -69°; O2-C3-C5-C6 68°; C3-C5-C6-O7 19°; O2-C3-C8-C9 -63°; hydrogen bond O4-H···O7 1.91 Å,2.54
4,C1-O2-C3-O4 -13°; O2-C3-O4-H14 -71°; O2-C3-C5-C6 62°; C3-C5-C6-O7 32°; O2-C3-C8-C9 -59°; hydrogen bond O4-H···O7 1.93 Å,2.66

CO[C@](O)(CC=O)CC(=O)O

conformer,shape,ΔE (kcal/mol)
1,C1-O2-C3-O4 54°; O2-C3-O4-H15 72°; O2-C3-C5-C6 -48°; C3-C5-C6-O7 -99°; O2-C3-C8-C9 -62°; hydrogen bond O4-H···O10 1.91 Å,0.00
2,C1-O2-C3-O4 -54°; O2-C3-O4-H15 -69°; O2-C3-C5-C6 69°; C3-C5-C6-O7 23°; O2-C3-C8-C9 -176°; hydrogen bond O4-H···O7 1.90 Å,0.54
3,C1-O2-C3-O4 61°; O2-C3-O4-H15 69°; O2-C3-C5-C6 82°; C3-C5-C6-O7 -134°; O2-C3-C8-C9 -60°; hydrogen bond O4-H···O10 1.94 Å,0.74
4,C1-O2-C3-O4 -59°; O2-C3-O4-H15 148°; O2-C3-C5-C6 -62°; C3-C5-C6-O7 -77°; O2-C3-C8-C9 175°; hydrogen bond O4-H···O10 2.12 Å; hydrogen bond O11-H···O7 1.89 Å,1.94